## Geometry, computed (isolated molecules, Å, at the energy minimum)

27
C11H14F2
H 0.7922 -1.1630 2.1844
C 0.9494 -2.0681 -2.1736
C 1.2827 -1.3532 -1.0270
C 0.9377 2.2240 -0.0478
H 1.6042 -2.1047 -3.0311
C -0.3678 1.6096 0.4455
H 1.6041 1.4804 -0.4811
C -0.2549 -2.7428 -2.1971
H -2.2866 2.2749 1.2126
H 1.4643 2.7226 0.7690
H -0.8121 1.0235 -0.3632
H 0.7321 2.9720 -0.8122
H 2.2262 -0.8241 -0.9947
C -1.1247 -2.7335 -1.1213
F -1.3324 0.1510 2.0438
H -0.9262 3.3010 1.6733
C -0.7716 -2.0164 0.0148
C -1.3473 2.6983 0.8658
C 0.8074 -0.5203 1.3027
H 0.3077 1.2243 2.4448
C 0.4332 -1.3111 0.0769
H 1.8275 -0.1489 1.1998
H -1.4411 -2.0005 0.8624
C -0.1045 0.6623 1.6013
F -0.5903 -3.4375 -3.2978
H -2.0527 -3.2825 -1.1783
H -1.5567 3.3626 0.0281

Structure: CC(C)[C@@H](F)Cc1ccc(F)cc1